**Calculated conformers (isolated molecules, atoms numbered as in the SMILES, hydrogens last, ±0.4 kJ/mol)**

**CC(=O)[C@@H]1C[C@@H]1/C=C\CC#N**

conformer: shape, energy above the lowest (kJ/mol)
1: C1-C2-C4-C5 -164°; C5-C6-C7-C8 176°; C7-C8-C9-C10 58°, 0.00
2: C1-C2-C4-C5 -158°; C5-C6-C7-C8 85°; C7-C8-C9-C10 114°, 12.39
3: C1-C2-C4-C5 -156°; C5-C6-C7-C8 81°; C7-C8-C9-C10 -123°, 14.03

**CC(=O)[C@@H]1C[C@H]1/C=C/CC#N**

1: C1-C2-C4-C5 -151°; C5-C6-C7-C8 -149°; C7-C8-C9-C10 2°, 0.00
2: C1-C2-C4-C5 -148°; C5-C6-C7-C8 -21°; C7-C8-C9-C10 -121°, 7.72
3: C1-C2-C4-C5 -149°; C5-C6-C7-C8 -20°; C7-C8-C9-C10 125°, 9.43
4: C1-C2-C4-C5 -144°; C5-C6-C7-C8 92°; C7-C8-C9-C10 122°, 9.69
5: C1-C2-C4-C5 -149°; C5-C6-C7-C8 87°; C7-C8-C9-C10 -125°, 10.64

**CC(=O)Oc1c(O)cccc1N(C)C**

1: C1-C2-O4-C5 168°; C2-O4-C5-C6 107°; C5-C6-O7-H18 2°; C10-C11-N12-C13 -18°, 0.00
2: C1-C2-O4-C5 170°; C2-O4-C5-C6 61°; C5-C6-O7-H18 -45°; C10-C11-N12-C13 111°; hydrogen bond O7-H···O3 1.87 Å, 1.67
3: C1-C2-O4-C5 13°; C2-O4-C5-C6 -109°; C5-C6-O7-H18 -7°; C10-C11-N12-C13 11°, 2.35
4: C1-C2-O4-C5 174°; C2-O4-C5-C6 58°; C5-C6-O7-H18 -43°; C10-C11-N12-C13 15°; hydrogen bond O7-H···O3 1.84 Å, 2.44

**CSNC(=S)NF**

1: C1-S2-N3-C4 78°; S2-N3-C4-S5 -3°; N3-C4-N6-F7 -29°, 0.00
2: C1-S2-N3-C4 108°; S2-N3-C4-S5 153°; N3-C4-N6-F7 -44°, 13.71
3: C1-S2-N3-C4 -84°; S2-N3-C4-S5 -178°; N3-C4-N6-F7 -163°, 15.63
4: C1-S2-N3-C4 83°; S2-N3-C4-S5 -7°; N3-C4-N6-F7 171°, 32.64

**OB(O)CCCCF**

1: H9-O1-B2-O3 177°; O1-B2-O3-H10 0°; O1-B2-C4-C5 86°; B2-C4-C5-C6 -58°; C4-C5-C6-C7 -62°, 0.00
2: H9-O1-B2-O3 1°; O1-B2-O3-H10 179°; O1-B2-C4-C5 -166°; B2-C4-C5-C6 68°; C4-C5-C6-C7 -169°, 3.79
3: H9-O1-B2-O3 -1°; O1-B2-O3-H10 179°; O1-B2-C4-C5 177°; B2-C4-C5-C6 178°; C4-C5-C6-C7 180°, 4.52

**CC(=O)C/C=C/[C@@H](C=O)C(C)C**

1: C1-C2-C4-C5 -175°; C2-C4-C5-C6 125°; C5-C6-C7-C8 106°; C6-C7-C8-O9 105°; C6-C7-C10-C11 53°, 0.00
2: C1-C2-C4-C5 172°; C2-C4-C5-C6 -125°; C5-C6-C7-C8 108°; C6-C7-C8-O9 103°; C6-C7-C10-C11 177°, 0.01
3: C1-C2-C4-C5 -82°; C2-C4-C5-C6 110°; C5-C6-C7-C8 127°; C6-C7-C8-O9 1°; C6-C7-C10-C11 -56°, 0.05
4: C1-C2-C4-C5 87°; C2-C4-C5-C6 -112°; C5-C6-C7-C8 108°; C6-C7-C8-O9 105°; C6-C7-C10-C11 176°, 0.44
5: C1-C2-C4-C5 -180°; C2-C4-C5-C6 122°; C5-C6-C7-C8 108°; C6-C7-C8-O9 131°; C6-C7-C10-C11 71°, 2.06